Bond dissociation enthalpies, calculated (gas phase, 298.15 K, ±0.5 kcal/mol)

**CP(C)C1COCN1**

bond: radicals formed | bond dissociation enthalpy (kcal/mol)
C-P: methyl radical ([CH3]) + C[P]C1COCN1 | 75.3
C-P: C[P]C + [CH]1COCN1 | 68.2
C-H: [CH2]P(C)C1COCN1 + hydrogen atom ([H]) | 97.3
C-H: CP(C)[C]1COCN1 + hydrogen atom ([H]) | 90.7
C-H: CP(C)C1[CH]OCN1 + hydrogen atom ([H]) | 93.5
C-H: CP(C)C1CO[CH]N1 + hydrogen atom ([H]) | 93.6
N-H: CP(C)C1COC[N]1 + hydrogen atom ([H]) | 90.3

**CCCNC(=O)CC**

C-C: methyl radical ([CH3]) + [CH2]CNC(=O)CC | 90.3
C-C: ethyl radical ([CH2]C) + [CH2]NC(=O)CC | 82.8
C-N: [CH2]CC + CCC([NH])=O | 95.4
C-N: CCC[NH] + CC[C]=O | 96.0
C-C: CCCN[C]=O + ethyl radical ([CH2]C) | 87.0
C-C: [CH2]C(=O)NCCC + methyl radical ([CH3]) | 86.3
C-H: [CH2]CCNC(=O)CC + hydrogen atom ([H]) | 101.5
C-H: C[CH]CNC(=O)CC + hydrogen atom ([H]) | 99.6
C-H: CC[CH]NC(=O)CC + hydrogen atom ([H]) | 93.5
N-H: CCC[N]C(=O)CC + hydrogen atom ([H]) | 106.5
C-H: C[CH]C(=O)NCCC + hydrogen atom ([H]) | 93.5
C-H: [CH2]CC(=O)NCCC + hydrogen atom ([H]) | 101.7

**CP(C)C=CO**

C-P: methyl radical ([CH3]) + C[P]C=CO | 70.3
C-P: C[P]C + [CH]=CO | 89.2
C-O: [CH]=CP(C)C + hydroxyl radical ([OH]) | 111.4
C-H: [CH2]P(C)C=CO + hydrogen atom ([H]) | 97.7
C-H: CP(C)[C]=CO + hydrogen atom ([H]) | 104.1
C-H: CP(C)C=[C]O + hydrogen atom ([H]) | 109.9
O-H: CP(C)C=C[O] + hydrogen atom ([H]) | 82.2

**C=CCC(O)C=C**

C-C: vinyl radical ([CH]=C) + [CH2]C(O)C=C | 102.1
C-C: allyl radical ([CH2]C=C) + C=C[CH]O | 57.3
C-O: C=C[CH]CC=C + hydroxyl radical ([OH]) | 82.4
C-C: C=CC[CH]O + vinyl radical ([CH]=C) | 96.6
C-H: [CH]=CCC(O)C=C + hydrogen atom ([H]) | 111.4
C-H: C=[C]CC(O)C=C + hydrogen atom ([H]) | 107.9
C-H: C=C[CH]C(O)C=C + hydrogen atom ([H]) | 87.6
C-H: C=CC[C](O)C=C + hydrogen atom ([H]) | 80.4
O-H: C=CCC([O])C=C + hydrogen atom ([H]) | 107.3
C-H: C=[C]C(O)CC=C + hydrogen atom ([H]) | 108.8
C-H: [CH]=CC(O)CC=C + hydrogen atom ([H]) | 111.8

**c1cnc2nocc2c1**

C-H: [c]1cnc2nocc2c1 + hydrogen atom ([H]) | 114.2
C-H: [c]1ccc2conc2n1 + hydrogen atom ([H]) | 106.2
C-H: [c]1onc2ncccc12 + hydrogen atom ([H]) | 118.0
C-H: [c]1ccnc2nocc12 + hydrogen atom ([H]) | 112.4

**C=CCOC(=O)CO**

C-C: vinyl radical ([CH]=C) + [CH2]OC(=O)CO | 100.0
C-O: allyl radical ([CH2]C=C) + [O]C(=O)CO | 77.2
C-O: C=CC[O] + O=[C]CO | 101.7
C-C: C=CCO[C]=O + [CH2]O | 90.8
C-O: [CH2]C(=O)OCC=C + hydroxyl radical ([OH]) | 91.0
C-H: [CH]=CCOC(=O)CO + hydrogen atom ([H]) | 111.4
C-H: C=[C]COC(=O)CO + hydrogen atom ([H]) | 110.1
C-H: C=C[CH]OC(=O)CO + hydrogen atom ([H]) | 83.9
C-H: C=CCOC(=O)[CH]O + hydrogen atom ([H]) | 84.8
O-H: C=CCOC(=O)C[O] + hydrogen atom ([H]) | 109.7

**ONc1ccsc1**

N-O: hydroxyl radical ([OH]) + [NH]c1ccsc1 | 48.1
C-N: [NH]O + [c]1ccsc1 | 85.4
O-H: [O]Nc1ccsc1 + hydrogen atom ([H]) | 72.2
N-H: O[N]c1ccsc1 + hydrogen atom ([H]) | 72.9
C-H: ONc1[c]csc1 + hydrogen atom ([H]) | 115.8
C-H: ONc1c[c]sc1 + hydrogen atom ([H]) | 117.6
C-H: ONc1[c]scc1 + hydrogen atom ([H]) | 119.5

**CS(=O)(=O)C1CCC1=O**

C-S: methyl radical ([CH3]) + O=C1CCC1[S](=O)=O | 73.9
C-S: C[S](=O)=O + O=C1[CH]CC1 | 65.7
C-H: [CH2]S(=O)(=O)C1CCC1=O + hydrogen atom ([H]) | 104.6
C-H: CS(=O)(=O)[C]1CCC1=O + hydrogen atom ([H]) | 96.3
C-H: CS(=O)(=O)C1[CH]CC1=O + hydrogen atom ([H]) | 101.4
C-H: CS(=O)(=O)C1C[CH]C1=O + hydrogen atom ([H]) | 93.8